## Bonds broken and formed, calculated (isolated molecules, 298.15 K, bond dissociation enthalpies in kcal/mol, ±0.6 kcal/mol)

CN(C)c1cscc1N(C)C + [H][H] -> CN(C)c1ccsc1 + CNC: ΔH -8.0 kcal/mol
  broken: C-N in CN(C)c1cscc1N(C)C 96.1, H-H in [H][H] 104.1
  formed: C-H in CN(C)c1ccsc1 114.4, N-H in CNC 93.8

COC(=O)c1cscc1C + CCl -> C + COC(=O)c1csc(Cl)c1C: ΔH -1.6 kcal/mol
  broken: H-C in COC(=O)c1cscc1C 118.1, C-Cl in CCl 83.6
  formed: H-C in C 104.7, C-Cl in COC(=O)c1csc(Cl)c1C 98.6

COC(=O)c1cscc1C(C)(C)C + Br -> CBr + CC(C)(C)c1cscc1C(=O)O: ΔH -5.1 kcal/mol
  broken: C-O in COC(=O)c1cscc1C(C)(C)C 86.5, Br-H in Br 87.2
  formed: C-Br in CBr 70.2, O-H in CC(C)(C)c1cscc1C(=O)O 108.6

COC(=O)c1cscc1Cc1ccccc1 + O -> O=C(O)c1cscc1Cc1ccccc1 + CO: ΔH 4.7 kcal/mol
  broken: C-O in COC(=O)c1cscc1Cc1ccccc1 99.8, O-H in O 118.6
  formed: C-O in O=C(O)c1cscc1Cc1ccccc1 109.0, O-H in CO 104.7